A distorted molecule: computed positions (Å), displacements from the relaxed shape (Å), forces (eV/Å, ±0.009) and work on the way back, half of force times distance (eV); atoms in the order of the SMILES, hydrogens last

CSCSCCl:

atom,x (Å),y (Å),z (Å),dx (Å),dy (Å),dz (Å),Fx (eV/Å),Fy (eV/Å),Fz (eV/Å),work (eV)
C1,-1.541,-1.617,-0.322,0.039,-0.062,-0.090,-2.941,1.554,3.555,0.265
S2,-1.492,0.216,-0.235,0.000,-0.026,-0.019,-0.694,-0.055,-0.805,-0.008
C3,-0.240,0.485,0.957,-0.014,0.026,-0.084,0.617,-2.292,1.731,0.107
S4,1.430,-0.092,0.559,0.000,0.037,-0.054,-0.030,-0.982,0.968,0.044
C5,1.796,0.976,-0.729,0.031,0.002,0.015,-2.646,1.479,-1.629,0.052
Cl6,2.030,2.705,-0.193,0.061,0.020,0.062,-0.112,-0.256,-0.180,0.012
H7,-1.886,-1.948,0.769,0.050,-0.017,0.044,0.485,0.341,-2.468,0.045
H8,-2.299,-1.821,-1.079,-0.013,0.010,-0.069,0.475,-0.416,0.116,0.009
H9,-0.569,-1.912,-0.441,0.036,0.067,0.022,2.171,-1.214,-0.920,0.012
H10,-0.162,1.503,1.198,0.013,-0.023,-0.056,-0.129,1.517,0.125,0.022
H11,-0.419,-0.061,1.936,0.082,0.004,-0.019,-0.146,0.563,-1.093,-0.006
H12,2.696,0.708,-1.193,0.005,0.054,0.015,1.077,-0.466,-0.688,0.015
H13,0.891,0.964,-1.481,-0.055,0.015,-0.025,1.872,0.227,1.288,0.066

Sum of the work: 0.635 eV. Energy above the relaxed shape: 0.659 eV